Proton affinities (calculated, gas phase, 298.15 K, machine-learned potential, ±2 kJ/mol)

CC(=O)CO[N+](=O)[O-]:

| ion formed | atom | proton affinity (kJ/mol) |
| --- | --- | --- |
| CC(=[OH+])CO[N+](=O)[O-] | O | 787.6 |

O=[N+]([O-])C(O)COP(=O)(O)O:

| ion formed | atom | proton affinity (kJ/mol) |
| --- | --- | --- |
| O=[N+]([O-])C(O)COP(=O)(O)[OH2+] | O | 725.3 |

CCc1cc(C(F)(F)F)no1:

| ion formed | atom | proton affinity (kJ/mol) |
| --- | --- | --- |
| CCc1cc(C(F)(F)F)[nH+]o1 | N | 833.1 |

CS(=O)(=O)C(N)C(=O)NCC(F)(F)F:

| ion formed | atom | proton affinity (kJ/mol) |
| --- | --- | --- |
| CS(=O)(=O)C(N)C(=[OH+])NCC(F)(F)F | O | 873.6 |
| CS(=O)(=O)C([NH3+])C(=O)NCC(F)(F)F | N | 868.8 |